Bonds broken and formed, computed (isolated molecules, 298.15 K, bond dissociation enthalpies in kJ/mol, from a machine-learned potential, ±2 kJ/mol):

CC(=O)NC1CC(=O)N1 + S → O=C1CC(S)N1 + CC(N)=O
Broken: C-N in CC(=O)NC1CC(=O)N1 406.9, S-H in S 380.5
Formed: C-S in O=C1CC(S)N1 308.0, N-H in CC(N)=O 466.9
ΔH = 787.4 - 774.9 = 12.5 kJ/mol

CC(=O)OC1NC(=O)C1C(F)F + ClCl → Cl + CC(=O)OC1NC(=O)C1(Cl)C(F)F
Broken: H-C in CC(=O)OC1NC(=O)C1C(F)F 433.7, Cl-Cl in ClCl 242.0
Formed: H-Cl in Cl 431.1, C-Cl in CC(=O)OC1NC(=O)C1(Cl)C(F)F 341.2
ΔH = 675.7 - 772.3 = -96.6 kJ/mol